Geometry and vibrations of C[C@H]1Cc2c[nH]cc2[C@]1(C=O)[P@](C)CO, C11H16NO2P, computed (gas phase, Å, at the energy minimum)

Frequencies (harmonic, cm-1): 52, 79, 86, 93, 142, 154, 167, 182, 199, 225, 247, 259, 262, 306, 337, 366, 394, 408, 428, 446, 493, 504, 613, 628, 660, 661, 675, 723, 732, 758, 773, 809, 815, 871, 896, 925, 929, 935, 972, 1022, 1044, 1066, 1070, 1072, 1104, 1124, 1138, 1177, 1207, 1228, 1246, 1279, 1310, 1325, 1327, 1348, 1358, 1405, 1410, 1416, 1423, 1463, 1472, 1475, 1477, 1502, 1506, 1517, 1565, 1627, 1754, 2939, 3014, 3032, 3039, 3042, 3051, 3079, 3088, 3109, 3119, 3128, 3137, 3268, 3282, 3685, 3753
Zero-point energy: 160.7 kcal/mol
Entropy at 298.15 K (vibrations below 60 cm^-1 counted as 60): 513.5 J/(mol K)
Rotational constants (GHz): 0.635, 0.577, 0.504

31
C[C@H]1Cc2c[nH]cc2[C@]1(C=O)[P@](C)CO
H -2.10 1.99 -2.59
C -1.24 1.42 -2.25
H 2.06 1.39 -1.67
H -3.24 1.62 0.08
O -1.43 2.22 0.72
C 1.00 0.26 1.26
H 1.50 -2.57 0.52
C 1.99 1.15 1.60
C 0.14 -1.48 -1.83
H -1.47 -1.86 0.78
C 0.88 0.25 -0.15
P -1.84 0.12 -1.11
H -2.50 0.49 1.19
C -2.29 1.16 0.35
H -0.51 -2.35 -2.01
C 0.03 -0.69 1.89
C 0.44 -2.83 0.64
H 2.40 1.46 2.54
O 1.00 -1.16 -2.62
H 0.48 -1.31 2.67
H -0.76 0.96 -3.11
C -0.42 -1.57 0.69
H 3.21 2.33 0.35
H 0.16 -3.50 -0.17
H -0.54 2.09 -1.75
C 1.80 1.13 -0.66
H -0.82 -0.17 2.35
N 2.46 1.67 0.42
C -0.20 -0.68 -0.59
H -0.55 1.85 0.90
H 0.34 -3.39 1.57